## Bond lengths and angles of C[C@@H]1CNC[C@H]1[C@](O)(c1ccno1)[Si](C)(C)C, computed (gas phase, atoms numbered as in the SMILES, hydrogens last)

| bond | length (Å) |
| --- | --- |
| C1-C2 | 1.523 |
| C2-C3 | 1.533 |
| C3-N4 | 1.459 |
| N4-C5 | 1.456 |
| C5-C6 | 1.540 |
| C6-C7 | 1.539 |
| C7-O8 | 1.432 |
| C7-C9 | 1.496 |
| C9:C10 | 1.359 |
| C10:C11 | 1.419 |
| C11:N12 | 1.306 |
| N12:O13 | 1.400 |
| C7-Si14 | 1.931 |
| Si14-C15 | 1.866 |
| Si14-C16 | 1.865 |
| Si14-C17 | 1.864 |
| C6-C2 | 1.552 |
| O13:C9 | 1.346 |
| C1-H18 | 1.091 |
| C1-H19 | 1.090 |
| C1-H20 | 1.090 |
| C2-H21 | 1.088 |
| C3-H22 | 1.089 |
| C3-H23 | 1.100 |
| N4-H24 | 1.011 |
| C5-H25 | 1.104 |
| C5-H26 | 1.088 |
| C6-H27 | 1.091 |
| O8-H28 | 0.963 |
| C10-H29 | 1.074 |
| C11-H30 | 1.077 |
| C15-H31 | 1.092 |
| C15-H32 | 1.089 |
| C15-H33 | 1.090 |
| C16-H34 | 1.090 |
| C16-H35 | 1.092 |
| C16-H36 | 1.090 |
| C17-H37 | 1.091 |
| C17-H38 | 1.091 |
| C17-H39 | 1.090 |

| angle | value (degrees) |
| --- | --- |
| C1-C2-C3 | 111.2 |
| C1-C2-C6 | 111.9 |
| C3-C2-C6 | 103.4 |
| C2-C3-N4 | 102.5 |
| C3-N4-C5 | 103.8 |
| N4-C5-C6 | 102.9 |
| C5-C6-C7 | 113.0 |
| C5-C6-C2 | 104.5 |
| C7-C6-C2 | 114.2 |
| C6-C7-O8 | 112.1 |
| C6-C7-C9 | 109.6 |
| C6-C7-Si14 | 114.7 |
| O8-C7-C9 | 108.2 |
| O8-C7-Si14 | 104.2 |